Enthalpies of homolysis (calculated, gas phase, 298.15 K, from a machine-learned potential, ±0.5 kcal/mol)

CC(=O)C(C)(C)CN:

bond,radicals formed,enthalpy of homolysis (kcal/mol)
C-C,C[C](C)C(C)=O + [CH2]N,71.5
C-C,C[C](CN)C(C)=O + methyl radical ([CH3]),80.0
C-C,acetyl radical (C[C]=O) + C[C](C)CN,81.4
C-C,methyl radical ([CH3]) + CC(C)([C]=O)CN,83.6
C-N,[CH2]C(C)(C)C(C)=O + amino radical ([NH2]),86.9
C-H,CC(=O)C(C)(C)[CH]N + hydrogen atom ([H]),92.4
C-H,[CH2]C(=O)C(C)(C)CN + hydrogen atom ([H]),96.3
N-H,CC(=O)C(C)(C)C[NH] + hydrogen atom ([H]),100.3
C-H,[CH2]C(C)(CN)C(C)=O + hydrogen atom ([H]),101.2

N#CCC=NCO:

bond,radicals formed,enthalpy of homolysis (kcal/mol)
C-N,[N]=CCC#N + [CH2]O,77.6
C-H,N#CCC=N[CH]O + hydrogen atom ([H]),79.0
C-C,[CH2]C#N + [CH]=NCO,83.3
C-H,N#C[CH]C=NCO + hydrogen atom ([H]),84.9
C-O,[CH2]N=CCC#N + hydroxyl radical ([OH]),86.0
C-H,N#CC[C]=NCO + hydrogen atom ([H]),99.9
O-H,N#CCC=NC[O] + hydrogen atom ([H]),105.4
C-C,[C]#N + [CH2]C=NCO,108.7

c1cnc2c(c1)CCS2:

bond,radicals formed,enthalpy of homolysis (kcal/mol)
C-H,[CH]1CSc2ncccc21 + hydrogen atom ([H]),84.3
C-H,[CH]1Cc2cccnc2S1 + hydrogen atom ([H]),90.9
C-H,[c]1ccc2c(n1)SCC2 + hydrogen atom ([H]),108.2
C-H,[c]1ccnc2c1CCS2 + hydrogen atom ([H]),111.6
C-H,[c]1cnc2c(c1)CCS2 + hydrogen atom ([H]),113.8

CC(C)C(C)CCl:

bond,radicals formed,enthalpy of homolysis (kcal/mol)
C-C,isopropyl radical (C[CH]C) + C[CH]CCl,84.1
C-Cl,[CH2]C(C)C(C)C + chlorine atom ([Cl]),85.3
C-C,C[CH]C(C)C + [CH2]Cl,86.8
C-C,CC(C)[CH]CCl + methyl radical ([CH3]),86.8
C-C,methyl radical ([CH3]) + C[CH]C(C)CCl,87.5
C-H,C[C](CCl)C(C)C + hydrogen atom ([H]),94.7
C-H,C[C](C)C(C)CCl + hydrogen atom ([H]),96.6
C-H,CC(C)C(C)[CH]Cl + hydrogen atom ([H]),97.5
C-H,[CH2]C(C)C(C)CCl + hydrogen atom ([H]),101.5
C-H,[CH2]C(CCl)C(C)C + hydrogen atom ([H]),101.8

CCc1ccnc(C)n1:

bond,radicals formed,enthalpy of homolysis (kcal/mol)
C-C,methyl radical ([CH3]) + [CH2]c1ccnc(C)n1,80.0
C-H,C[CH]c1ccnc(C)n1 + hydrogen atom ([H]),88.1
C-H,[CH2]c1nccc(CC)n1 + hydrogen atom ([H]),92.6
C-C,ethyl radical ([CH2]C) + Cc1n[c]ccn1,98.6
C-H,[CH2]Cc1ccnc(C)n1 + hydrogen atom ([H]),102.0
C-C,CCc1ccn[c]n1 + methyl radical ([CH3]),102.2
C-H,CCc1c[c]nc(C)n1 + hydrogen atom ([H]),106.1
C-H,CCc1[c]cnc(C)n1 + hydrogen atom ([H]),114.2

c1nc2c(s1)CCCS2:

bond,radicals formed,enthalpy of homolysis (kcal/mol)
C-H,[CH]1CCSc2ncsc21 + hydrogen atom ([H]),83.5
C-H,[CH]1CCc2scnc2S1 + hydrogen atom ([H]),92.3
C-H,[CH]1CSc2ncsc2C1 + hydrogen atom ([H]),98.8
C-H,[c]1nc2c(s1)CCCS2 + hydrogen atom ([H]),111.4

COCC(O)CO:

bond,radicals formed,enthalpy of homolysis (kcal/mol)
C-O,methyl radical ([CH3]) + [O]CC(O)CO,83.5
C-C,[CH2]OC + O[CH]CO,84.6
C-C,COC[CH]O + [CH2]O,85.4
C-O,methoxy radical (C[O]) + [CH2]C(O)CO,87.5
C-H,COCC(O)[CH]O + hydrogen atom ([H]),95.3
C-H,COC[C](O)CO + hydrogen atom ([H]),95.3
C-H,CO[CH]C(O)CO + hydrogen atom ([H]),96.3
C-O,[CH2]C(O)COC + hydroxyl radical ([OH]),96.4
C-H,[CH2]OCC(O)CO + hydrogen atom ([H]),96.8
C-O,COC[CH]CO + hydroxyl radical ([OH]),98.5
O-H,COCC(O)C[O] + hydrogen atom ([H]),106.7
O-H,COCC([O])CO + hydrogen atom ([H]),107.8

CSc1ccncc1N:

bond,radicals formed,enthalpy of homolysis (kcal/mol)
C-S,methyl radical ([CH3]) + Nc1cnccc1[S],64.8
C-S,C[S] + Nc1[c]ccnc1,88.0
N-H,CSc1ccncc1[NH] + hydrogen atom ([H]),90.0
C-H,[CH2]Sc1ccncc1N + hydrogen atom ([H]),95.2
C-N,CSc1[c]cncc1 + amino radical ([NH2]),104.4
C-H,CSc1ccn[c]c1N + hydrogen atom ([H]),106.2
C-H,CSc1c[c]ncc1N + hydrogen atom ([H]),108.2
C-H,CSc1[c]cncc1N + hydrogen atom ([H]),112.4